**Computed conformers (isolated molecules, atoms numbered as in the SMILES, hydrogens last, ±0.1 kcal/mol)**

**CP(C)n1ccc2c1CC[C@H]2S(=O)(=O)[C@@H]1COC[C@@H](C(C)(C)C)C1**

conformer	shape	relative energy (kcal/mol)
1	C1-P2-N4-C5 -57°; C10-C11-S12-O13 175°; C11-S12-C15-C16 -161°; C18-C19-C20-C21 -57°; S12 on C15 equatorial; C20 on C19 axial	0.00
2	C1-P2-N4-C5 135°; C10-C11-S12-O13 50°; C11-S12-C15-C16 -172°; C18-C19-C20-C21 -59°; S12 on C15 axial; C20 on C19 equatorial	0.23
3	C1-P2-N4-C5 -48°; C10-C11-S12-O13 49°; C11-S12-C15-C16 -171°; C18-C19-C20-C21 177°; S12 on C15 axial; C20 on C19 equatorial	0.58
4	C1-P2-N4-C5 -137°; C10-C11-S12-O13 -171°; C11-S12-C15-C16 -48°; C18-C19-C20-C21 60°; S12 on C15 axial; C20 on C19 equatorial	1.56
5	C1-P2-N4-C5 -133°; C10-C11-S12-O13 -171°; C11-S12-C15-C16 -50°; C18-C19-C20-C21 179°; S12 on C15 axial; C20 on C19 equatorial	1.57

**CP(C)n1cccc1S(C)(=O)=O**

conformer	shape	relative energy (kcal/mol)
1	C1-P2-N4-C5 17°; C7-C8-S9-C10 -110°	0.00
2	C1-P2-N4-C5 -140°; C7-C8-S9-C10 92°	1.70
3	C1-P2-N4-C5 -144°; C7-C8-S9-C10 -15°	3.64
4	C1-P2-N4-C5 77°; C7-C8-S9-C10 -10°	4.30

**CP(C)n1ccnc1CO**

conformer	shape	relative energy (kcal/mol)
1	C1-P2-N4-C5 -51°; N7-C8-C9-O10 1°; C8-C9-O10-H21 -1°; hydrogen bond O10-H···N7 2.05 Å	0.00
2	C1-P2-N4-C5 35°; N7-C8-C9-O10 101°; C8-C9-O10-H21 -63°	0.74
3	C1-P2-N4-C5 -48°; N7-C8-C9-O10 -59°; C8-C9-O10-H21 47°	1.42
4	C1-P2-N4-C5 -52°; N7-C8-C9-O10 -121°; C8-C9-O10-H21 -77°	1.44
5	C1-P2-N4-C5 -116°; N7-C8-C9-O10 12°; C8-C9-O10-H21 -12°; hydrogen bond O10-H···N7 2.04 Å	1.67